# Conformers, computed (gas phase, atoms numbered as in the SMILES, hydrogens last, machine-learned potential, ±0.4 kJ/mol)

## C=C/C=C(/F)C1CC1

conformer	shape	energy above the lowest (kJ/mol)
1	C1-C2-C3-C4 179°; C3-C4-C6-C7 -47°	0.00
2	C1-C2-C3-C4 -42°; C3-C4-C6-C7 -152°	5.41
3	C1-C2-C3-C4 180°; C3-C4-C6-C7 36°	8.86
4	C1-C2-C3-C4 32°; C3-C4-C6-C7 115°	12.02

17
C=C/C=C(/F)C1CC1 conformer 1, 0.00 kJ/mol
C -1.771 2.289 1.079
C -1.175 1.192 0.594
C -0.520 1.155 -0.699
C 0.093 0.083 -1.209
F 0.595 0.185 -2.463
C 0.317 -1.249 -0.623
C 0.849 -1.387 0.778
C 1.739 -1.690 -0.389
H -2.262 2.280 2.040
H -1.782 3.215 0.520
H -1.191 0.279 1.174
H -0.548 2.050 -1.308
H -0.363 -2.019 -0.964
H 0.480 -2.210 1.370
H 1.044 -0.478 1.324
H 2.515 -0.977 -0.621
H 1.980 -2.719 -0.602

17
C=C/C=C(/F)C1CC1 conformer 2, 5.41 kJ/mol
C 2.464 0.195 -0.651
C 2.059 1.069 0.276
C 0.967 0.868 1.228
C -0.214 0.309 0.953
F -1.091 0.169 1.975
C -0.755 -0.164 -0.323
C -2.248 -0.158 -0.541
C -1.531 -1.460 -0.369
H 2.003 -0.778 -0.751
H 3.282 0.432 -1.315
H 2.598 2.005 0.372
H 1.108 1.222 2.241
H -0.135 0.065 -1.175
H -2.591 0.109 -1.528
H -2.864 0.182 0.276
H -1.666 -1.980 0.567
H -1.386 -2.088 -1.234

17
C=C/C=C(/F)C1CC1 conformer 3, 8.86 kJ/mol
C -0.392 2.470 -1.546
C -0.199 1.348 -0.839
C -1.270 0.421 -0.532
C -1.179 -0.720 0.162
F -2.327 -1.423 0.318
C -0.060 -1.417 0.823
C 1.055 -0.679 1.522
C 1.338 -1.425 0.256
H 0.424 3.142 -1.762
H -1.372 2.732 -1.921
H 0.800 1.130 -0.486
H -2.257 0.670 -0.901
H -0.386 -2.334 1.291
H 1.411 -1.099 2.450
H 1.027 0.399 1.490
H 1.886 -2.352 0.323
H 1.504 -0.862 -0.649

17
C=C/C=C(/F)C1CC1 conformer 4, 12.02 kJ/mol
C -2.228 0.467 0.254
C -1.897 -0.388 -0.720
C -0.692 -0.343 -1.544
C 0.515 0.104 -1.185
F 1.474 0.117 -2.145
C 1.025 0.580 0.110
C 2.102 -0.236 0.780
C 0.723 -0.186 1.365
H -3.151 0.346 0.800
H -1.596 1.303 0.516
H -2.594 -1.181 -0.966
H -0.773 -0.715 -2.558
H 1.123 1.655 0.200
H 2.895 0.301 1.276
H 2.402 -1.147 0.285
H 0.102 -1.062 1.265
H 0.570 0.384 2.269

## C=C/C=C(\F)C1CC1

conformer	shape	energy above the lowest (kJ/mol)
1	C1-C2-C3-C4 180°; C3-C4-C6-C7 -95°	0.00
2	C1-C2-C3-C4 180°; C3-C4-C6-C7 -35°	5.97
3	C1-C2-C3-C4 -2°; C3-C4-C6-C7 96°	11.66

17
C=C/C=C(\F)C1CC1 conformer 1, 0.00 kJ/mol
C -1.938 2.073 -1.848
C -0.750 1.807 -1.291
C -0.411 0.514 -0.727
C 0.767 0.220 -0.172
F 1.736 1.165 -0.146
C 1.203 -1.032 0.458
C 1.073 -1.179 1.956
C 0.199 -1.983 1.038
H -2.161 3.046 -2.259
H -2.712 1.318 -1.904
H 0.009 2.577 -1.248
H -1.153 -0.272 -0.756
H 2.092 -1.464 0.020
H 0.615 -0.361 2.488
H 1.873 -1.682 2.476
H -0.843 -1.709 0.982
H 0.401 -3.037 0.932

17
C=C/C=C(\F)C1CC1 conformer 2, 5.97 kJ/mol
C 1.366 -1.079 -2.822
C 1.565 -0.760 -1.537
C 0.512 -0.292 -0.658
C 0.688 0.030 0.627
F 1.920 -0.080 1.170
C -0.304 0.511 1.604
C -1.424 1.420 1.162
C -1.726 0.008 1.552
H 0.387 -1.001 -3.275
H 2.178 -1.423 -3.445
H 2.555 -0.848 -1.109
H -0.488 -0.194 -1.061
H 0.118 0.689 2.582
H -1.717 2.210 1.835
H -1.450 1.673 0.113
H -2.224 -0.167 2.493
H -1.956 -0.697 0.768

17
C=C/C=C(\F)C1CC1 conformer 3, 11.66 kJ/mol
C 1.386 1.843 2.204
C 1.774 0.810 1.443
C 1.055 0.191 0.334
C -0.159 0.491 -0.138
F -0.867 1.500 0.416
C -0.894 -0.153 -1.234
C -1.905 -1.224 -0.901
C -0.626 -1.582 -1.601
H 2.032 2.197 2.994
H 0.444 2.347 2.060
H 2.739 0.365 1.653
H 1.559 -0.610 -0.186
H -1.166 0.517 -2.039
H -1.995 -1.498 0.139
H -2.823 -1.237 -1.467
H 0.118 -2.117 -1.032
H -0.672 -1.838 -2.647

## C=C/C=C(/OC(F)(F)F)C1CC1

conformer	shape	energy above the lowest (kJ/mol)
1	C1-C2-C3-C4 179°; C3-C4-O5-C6 -5°; C4-O5-C6-F7 -58°; C3-C4-C10-C11 -122°	0.00
2	C1-C2-C3-C4 177°; C3-C4-O5-C6 125°; C4-O5-C6-F7 78°; C3-C4-C10-C11 -36°	3.36
3	C1-C2-C3-C4 33°; C3-C4-O5-C6 92°; C4-O5-C6-F7 55°; C3-C4-C10-C11 47°	11.66
4	C1-C2-C3-C4 -39°; C3-C4-O5-C6 125°; C4-O5-C6-F7 77°; C3-C4-C10-C11 -32°	15.90